Bond lengths and angles of C#CNC(=S)NC(F)F, computed (isolated molecules, atoms numbered as in the SMILES, hydrogens last)

| bond | length (Å) |
| --- | --- |
| C1#C2 | 1.205 |
| C2-N3 | 1.346 |
| N3-C4 | 1.376 |
| C4=S5 | 1.649 |
| C4-N6 | 1.354 |
| N6-C7 | 1.411 |
| C7-F8 | 1.353 |
| C7-F9 | 1.351 |
| C1-H10 | 1.061 |
| N3-H11 | 1.006 |
| N6-H12 | 1.010 |
| C7-H13 | 1.084 |

| angle | value (degrees) |
| --- | --- |
| C1-C2-N3 | 177.3 |
| C2-N3-C4 | 124.6 |
| N3-C4-S5 | 120.4 |
| N3-C4-N6 | 113.3 |
| S5-C4-N6 | 126.3 |
| C4-N6-C7 | 123.4 |
| N6-C7-F8 | 110.7 |
| N6-C7-F9 | 108.4 |
| F8-C7-F9 | 106.1 |